# Bond lengths and angles of COC(=O)c1ccc([C@@H]2CO2)cc1, calculated (gas phase, atoms numbered as in the SMILES, hydrogens last)

bond	length (Å)
C1-O2	1.431
O2-C3	1.342
C3=O4	1.207
C3-C5	1.485
C5:C6	1.393
C6:C7	1.387
C7:C8	1.394
C8-C9	1.484
C9-C10	1.467
C10-O11	1.426
C8:C12	1.394
C12:C13	1.388
C13:C5	1.395
O11-C9	1.427

angle	value (degrees)
C1-O2-C3	114.2
O2-C3-O4	123.2
O2-C3-C5	112.5
O4-C3-C5	124.3
C3-C5-C6	117.9
C3-C5-C13	122.2
C6-C5-C13	119.9
C5-C6-C7	119.9
C6-C7-C8	120.3
C7-C8-C9	119.7
C7-C8-C12	119.6
C9-C8-C12	120.7
C8-C9-C10	121.2
C8-C9-O11	116.9